## Calculated electron affinities of radicals (gas phase, 298.15 K, ±0.02 eV)

radical: anion, electron affinity (eV)
C=CC(C[NH])OC#N: C=CC(C[NH-])OC#N, 1.605
C=C[C](N=C=O)C(N)=O: C=C[C-](N=C=O)C(N)=O, 1.989
C=C[C](C#N)OC#N: C=C[C-](C#N)OC#N, 2.493
C=C[C](C=O)OC#N: C=C[C-](C=O)OC#N, 2.653
C=CC(C[O])OC#N: C=CC(C[O-])OC#N, 2.682
[C]#CC(C=C)OC#N: [C-]#CC(C=C)OC#N, 3.882